## Computed conformers (gas phase, atoms numbered as in the SMILES, hydrogens last, from a machine-learned potential, ±0.004 eV)

### CO[C@H]1CCC=C1C(=O)O

conformer	shape	energy above the lowest (eV)
1	C1-O2-C3-C4 178°; C6-C7-C8-O9 -173°; C7-C8-O10-H20 -178°	0.000
2	C1-O2-C3-C4 87°; C6-C7-C8-O9 -174°; C7-C8-O10-H20 -179°	0.007
3	C1-O2-C3-C4 -180°; C6-C7-C8-O9 12°; C7-C8-O10-H20 178°	0.040
4	C1-O2-C3-C4 137°; C6-C7-C8-O9 -162°; C7-C8-O10-H20 -179°	0.042
5	C1-O2-C3-C4 -58°; C6-C7-C8-O9 8°; C7-C8-O10-H20 180°	0.073

### CO[C@H]1CCC=C1C(F)F

conformer	shape	energy above the lowest (eV)
1	C1-O2-C3-C4 75°; C6-C7-C8-F9 -1°	0.000
2	C1-O2-C3-C4 -55°; C6-C7-C8-F9 -121°	0.043
3	C1-O2-C3-C4 85°; C6-C7-C8-F9 -120°	0.066
4	C1-O2-C3-C4 155°; C6-C7-C8-F9 -134°	0.070
5	C1-O2-C3-C4 -61°; C6-C7-C8-F9 -130°	0.078

### CO[C@H]1CCC=C1Cc1ccccc1

conformer	shape	energy above the lowest (eV)
1	C1-O2-C3-C4 75°; C6-C7-C8-C9 -119°; C7-C8-C9-C10 -102°	0.000
2	C1-O2-C3-C4 81°; C6-C7-C8-C9 -122°; C7-C8-C9-C10 -105°	0.027
3	C1-O2-C3-C4 72°; C6-C7-C8-C9 -2°; C7-C8-C9-C10 -87°	0.028
4	C1-O2-C3-C4 -60°; C6-C7-C8-C9 -119°; C7-C8-C9-C10 -98°	0.045
5	C1-O2-C3-C4 -60°; C6-C7-C8-C9 1°; C7-C8-C9-C10 89°	0.048